Calculated effects of one substituent (isolated molecules, 298.15 K, from a machine-learned potential, ±0.4 kcal/mol)

**Bond dissociation enthalpy**

substituent: molecule | product | bond dissociation enthalpy (kcal/mol)
- H: NC(O)CF | N[CH]O + [CH2]F | 89.6
- 4-aminophenyl: Nc1ccc(C(N)(O)CF)cc1 | N[C](O)c1ccc(N)cc1 + [CH2]F | 79.3
- aminomethyl: NCC(N)(O)CF | NC[C](N)O + [CH2]F | 87.2
- methylsulfonyl: CS(=O)(=O)C(N)(O)CF | CS(=O)(=O)[C](N)O + [CH2]F | 81.8
- 2-oxopropyl: CC(=O)CC(N)(O)CF | CC(=O)C[C](N)O + [CH2]F | 87.2
- mercapto: NC(O)(S)CF | N[C](O)S + [CH2]F | 84.8

**Deprotonation enthalpy**

substituent: molecule | product | deprotonation enthalpy (kcal/mol)
- amino: CN(CN)C(=O)CCO | CN(CN)C(=O)[CH-]CO | 364.6
- ethynyl: C#CCN(C)C(=O)CCO | C#CCN(C)C(=O)[CH-]CO | 364.2
- methylsulfonyl: CN(CS(C)(=O)=O)C(=O)CCO | CN(CS(C)(=O)=O)C(=O)[CH-]CO | 351.8
- methoxy: COCN(C)C(=O)CCO | COCN(C)C(=O)[CH-]CO | 362.8
- benzyl: CN(CCc1ccccc1)C(=O)CCO | CN(CCc1ccccc1)C(=O)[CH-]CO | 366.3
- isopropyl: CC(C)CN(C)C(=O)CCO | CC(C)CN(C)C(=O)[CH-]CO | 368.5
- formyl: CN(CC=O)C(=O)CCO | CN(CC=O)C(=O)[CH-]CO | 361.6
- cyano: CN(CC#N)C(=O)CCO | CN(CC#N)C(=O)[CH-]CO | 356.8
- trifluoromethyl: CN(CC(F)(F)F)C(=O)CCO | CN(CC(F)(F)F)C(=O)[CH-]CO | 359.5
- aminomethyl: CN(CCN)C(=O)CCO | CN(CCN)C(=O)[CH-]CO | 365.7
- hydroxy: CN(CO)C(=O)CCO | CN(CO)C(=O)[CH-]CO | 360.6
- fluoro: CN(CF)C(=O)CCO | CN(CF)C(=O)[CH-]CO | 360.8
- carbamoyl: CN(CC(N)=O)C(=O)CCO | CN(CC(N)=O)C(=O)[CH-]CO | 356.4
- chloromethyl: CN(CCCl)C(=O)CCO | CN(CCCl)C(=O)[CH-]CO | 362.6
- phenyl: CN(Cc1ccccc1)C(=O)CCO | CN(Cc1ccccc1)C(=O)[CH-]CO | 364.2
- acetamido: CC(=O)NCN(C)C(=O)CCO | CC(=O)NCN(C)C(=O)[CH-]CO | 359.3
- methoxycarbonyl: COC(=O)CN(C)C(=O)CCO | COC(=O)CN(C)C(=O)[CH-]CO | 366.0
- methylthio: CSCN(C)C(=O)CCO | CSCN(C)C(=O)[CH-]CO | 361.4
- acetoxy: CC(=O)OCN(C)C(=O)CCO | CC(=O)OCN(C)C(=O)[CH-]CO | 361.0
- H: CN(C)C(=O)CCO | CN(C)C(=O)[CH-]CO | 367.8

**Proton affinity**

substituent: molecule | product | proton affinity (kcal/mol)
- amino: Nc1cc(S)on1 | Nc1cc(S)o[nH+]1 | 214.8
- bromo: Sc1cc(Br)no1 | Sc1cc(Br)[nH+]o1 | 202.6
- ethynyl: C#Cc1cc(S)on1 | C#Cc1cc(S)o[nH+]1 | 206.0
- mercapto: Sc1cc(S)on1 | Sc1cc(S)o[nH+]1 | 206.2
- hydroxymethyl: OCc1cc(S)on1 | OCc1cc(S)o[nH+]1 | 212.3
- methylsulfonyl: CS(=O)(=O)c1cc(S)on1 | CS(=O)(=O)c1cc(S)o[nH+]1 | 198.9
- ethyl: CCc1cc(S)on1 | CCc1cc(S)o[nH+]1 | 211.6
- benzyl: Sc1cc(Cc2ccccc2)no1 | Sc1cc(Cc2ccccc2)[nH+]o1 | 215.3
- hydroxy: Oc1cc(S)on1 | Oc1cc(S)o[nH+]1 | 206.1
- acetyl: CC(=O)c1cc(S)on1 | CC(=O)c1cc(S)o[nH+]1 | 203.1
- isopropyl: CC(C)c1cc(S)on1 | CC(C)c1cc(S)o[nH+]1 | 212.7
- methoxy: COc1cc(S)on1 | COc1cc(S)o[nH+]1 | 210.4
- formyl: O=Cc1cc(S)on1 | O=Cc1cc(S)o[nH+]1 | 198.9
- carbamoyl: NC(=O)c1cc(S)on1 | NC(=O)c1cc(S)o[nH+]1 | 202.6
- fluoro: Fc1cc(S)on1 | Fc1cc(S)o[nH+]1 | 197.9
- methoxycarbonyl: COC(=O)c1cc(S)on1 | COC(=O)c1cc(S)o[nH+]1 | 206.2
- chloro: Sc1cc(Cl)no1 | Sc1cc(Cl)[nH+]o1 | 201.3
- nitro: O=[N+]([O-])c1cc(S)on1 | O=[N+]([O-])c1cc(S)o[nH+]1 | 191.2
- cyclopropyl: Sc1cc(C2CC2)no1 | Sc1cc(C2CC2)[nH+]o1 | 213.8
- vinyl: C=Cc1cc(S)on1 | C=Cc1cc(S)o[nH+]1 | 209.9